# Computed bond dissociation enthalpies (gas phase, 298.15 K, ±2 kJ/mol)

## CP(C)C1CC(=O)N1

bond	radicals formed	bond dissociation enthalpy (kJ/mol)
C-P	[CH3] + C[P]C1CC(=O)N1	313
C-P	C[P]C + O=C1C[CH]N1	294
C-H	[CH2]P(C)C1CC(=O)N1 + [H]	409
C-H	CP(C)[C]1CC(=O)N1 + [H]	387
C-H	CP(C)C1[CH]C(=O)N1 + [H]	417
N-H	CP(C)C1CC(=O)[N]1 + [H]	434

## CN(C)c1cc(O)no1

bond	radicals formed	bond dissociation enthalpy (kJ/mol)
C-N	[CH3] + C[N]c1cc(O)no1	290
C-N	C[N]C + Oc1c[c]on1	444
C-O	CN(C)c1c[c]no1 + [OH]	489
C-H	[CH2]N(C)c1cc(O)no1 + [H]	388
C-H	CN(C)c1[c]c(O)no1 + [H]	512
O-H	CN(C)c1cc([O])no1 + [H]	377